Computed deprotonation enthalpy by substituent (isolated molecules, 298.15 K, from a machine-learned potential, ±2 kJ/mol)

{"substituent": "methoxycarbonyl", "molecule": "COC(=O)COC(=O)C(N)Cl", "product": "COC(=O)[CH-]OC(=O)C(N)Cl", "deprotonation_enthalpy_kj_per_mol": 1508}
{"substituent": "carbamoyl", "molecule": "NC(=O)COC(=O)C(N)Cl", "product": "NC(=O)[CH-]OC(=O)C(N)Cl", "deprotonation_enthalpy_kj_per_mol": 1525}
{"substituent": "methylsulfonyl", "molecule": "CS(=O)(=O)COC(=O)C(N)Cl", "product": "CS(=O)(=O)[CH-]OC(=O)C(N)Cl", "deprotonation_enthalpy_kj_per_mol": 1494}
{"substituent": "formyl", "molecule": "NC(Cl)C(=O)OCC=O", "product": "NC(Cl)C(=O)O[CH-]C=O", "deprotonation_enthalpy_kj_per_mol": 1468}
{"substituent": "cyano", "molecule": "N#CCOC(=O)C(N)Cl", "product": "N#C[CH-]OC(=O)C(N)Cl", "deprotonation_enthalpy_kj_per_mol": 1497}
{"substituent": "acetyl", "molecule": "CC(=O)COC(=O)C(N)Cl", "product": "CC(=O)[CH-]OC(=O)C(N)Cl", "deprotonation_enthalpy_kj_per_mol": 1483}
{"substituent": "nitro", "molecule": "NC(Cl)C(=O)OC[N+](=O)[O-]", "product": "NC(Cl)C(=O)O[CH-][N+](=O)[O-]", "deprotonation_enthalpy_kj_per_mol": 1444}
{"substituent": "carboxy", "molecule": "NC(Cl)C(=O)OCC(=O)O", "product": "NC(Cl)C(=O)O[CH-]C(=O)O", "deprotonation_enthalpy_kj_per_mol": 1494}